Boat cut from silicon carbide, C7H22Si7, heated, 1.5 ps at each temperature, calculated

| temperature (K) | bonds left from before heating | pieces | outcome |
| --- | --- | --- | --- |
| 300 | 100% | 1 | holds its shape |
| 700 | 100% | 1 | holds its shape |
| 1100 | 100% | 1 | holds its shape |
| 1600 | 100% | 1 | holds its shape |
| 2200 | 100% | 1 | holds its shape |

Relaxed (Å):
Si -4.44 -0.01 -0.02
C -3.32 -1.09 -1.07
C -3.40 1.00 1.16
Si -2.14 -2.09 -0.02
Si -2.16 0.01 2.15
C -1.05 -0.97 1.01
Si 0.21 -2.06 1.91
Si 0.06 0.12 -0.06
C 1.14 -1.05 -1.04
C 1.11 -1.03 3.21
C 1.18 1.13 1.05
Si 1.91 -2.16 0.28
Si 2.24 0.08 2.20
C 3.22 -1.13 1.15
H -5.26 0.87 -0.87
H -5.34 -0.89 0.76
H -3.93 -1.76 -1.68
H -2.75 -0.46 -1.75
H -4.06 1.55 1.85
H -2.85 1.75 0.58
H -1.30 -2.98 -0.85
H -2.93 -2.96 0.89
H -1.35 0.94 2.99
H -2.87 -0.91 3.07
H -0.42 -3.28 2.45
H -0.76 1.01 -0.92
H 0.54 -1.64 -1.75
H 1.91 -0.52 -1.61
H 0.43 -0.47 3.86
H 1.72 -1.69 3.83
H 0.59 1.82 1.64
H 1.84 1.73 0.41
H 2.40 -3.46 -0.24
H 3.10 0.94 3.04
H 3.83 -1.76 1.81
H 3.89 -0.64 0.44

* * *

Rocket cut from germanium, Ge34H44, heated, 1.5 ps at each temperature

{"temperature (K)": "300", "bonds left from before heating": "100%", "pieces": "1", "outcome": "holds its shape"}
{"temperature (K)": "700", "bonds left from before heating": "100%", "pieces": "1", "outcome": "holds its shape"}
{"temperature (K)": "1100", "bonds left from before heating": "100%", "pieces": "1", "outcome": "holds its shape"}
{"temperature (K)": "1600", "bonds left from before heating": "100%", "pieces": "1", "outcome": "holds its shape"}
{"temperature (K)": "2200", "bonds left from before heating": "94%", "pieces": "3", "outcome": "loses a piece"}

Pieces at the end of 2200 K: Ge34H42 and 2 H

* * *

Six-legged bug cut from calcium oxide, Ca34O34, heated, 1.5 ps at each temperature

temperature (K)  bonds left from before heating  pieces  outcome
300              100%                            1       bends but holds
700              98%                             1       bends but holds
1100             90%                             1       bends but holds
1600             77%                             1       rearranges
2200             74%                             1       rearranges

* * *

Starfish cut from different solids and heated, 1.5 ps at each temperature

| cut from | atoms | 300 K | 700 K | 1100 K | 1600 K | 2200 K |
| --- | --- | --- | --- | --- | --- | --- |
| silicon | H26Si18 | holds its shape | holds its shape | holds its shape | holds its shape | holds its shape |
| lithium fluoride | Li17F17 | loses its shape without heat | loses its shape without heat | loses its shape without heat | loses its shape without heat | loses its shape without heat |
| gallium nitride | Ga13N13 | bends but holds | bends but holds | loses its order and sheds a piece | loses its order and sheds a piece | loses its order and sheds a piece |
| copper chloride | Cu10Cl10 | loses its shape without heat | loses its shape without heat | loses its shape without heat | loses its shape without heat | loses its shape without heat |
| potassium bromide | K18Br18 | loses its shape without heat | loses its shape without heat | loses its shape without heat | loses its shape without heat | loses its shape without heat |
| silver | Ag44 | loses its shape without heat | loses its shape without heat | loses its shape without heat | loses its shape without heat | loses its shape without heat |
| zinc sulfide | Zn10S10 | loses its shape without heat | loses its shape without heat | loses its shape without heat | loses its shape without heat | loses its shape without heat |
| cubic boron nitride | B11H28N11 | holds its shape | holds its shape | holds its shape | holds its shape | loses a piece |
| magnesium oxide | Mg14O14 | bends but holds | bends but holds | bends but holds | loses its order and draws into a ball | rearranges |
| silver chloride | Ag20Cl20 | loses its shape without heat | loses its shape without heat | loses its shape without heat | loses its shape without heat | loses its shape without heat |
| calcium oxide | Ca21O21 | bends but holds | bends but holds | bends but holds | bends but holds | bends but holds |
| diamond | C20H24 | holds its shape | holds its shape | holds its shape | holds its shape | holds its shape |
| copper | Cu44 | loses its shape without heat | loses its shape without heat | loses its shape without heat | loses its shape without heat | loses its shape without heat |
| zinc oxide | Zn11O11 | bends but holds | bends but holds | bends but holds | loses a piece | loses its order and sheds a piece |
| silicon carbide | C11H26Si10 | holds its shape | holds its shape | holds its shape | holds its shape | holds its shape |
| gold | Au40 | loses its shape without heat | loses its shape without heat | loses its shape without heat | loses its shape without heat | loses its shape without heat |
| table salt | Na18Cl18 | loses its shape without heat | loses its shape without heat | loses its shape without heat | loses its shape without heat | loses its shape without heat |
| germanium | Ge16H20 | holds its shape | holds its shape | holds its shape | holds its shape | bends but holds |